**Isomers of C9H11ClO4S, computed (gas phase, 298.15 K, ±3 kJ/mol)**

isomer	ΔH relative to the lowest isomer listed (kJ/mol)
CS(=O)(=O)CC(O)(O)c1ccc(Cl)cc1	0.0
CS(=O)(=O)C(O)(O)Cc1ccc(Cl)cc1	12.9